Vibrations of CC[C@@H](Cl)CCc1ccc(C#N)cc1, C12H14ClN, calculated (isolated molecules, harmonic)

Frequencies (harmonic, cm-1): 29, 39, 47, 86, 116, 127, 178, 185, 220, 246, 295, 354, 378, 408, 413, 425, 457, 525, 548, 576, 627, 656, 686, 742, 790, 820, 839, 856, 874, 934, 965, 977, 992, 1008, 1041, 1064, 1088, 1125, 1135, 1139, 1178, 1199, 1219, 1234, 1243, 1273, 1314, 1322, 1337, 1346, 1375, 1385, 1409, 1421, 1445, 1473, 1486, 1498, 1506, 1515, 1548, 1611, 1660, 2280, 3024, 3031, 3044, 3054, 3070, 3077, 3092, 3110, 3119, 3134, 3176, 3186, 3208, 3209
Zero-point energy: 609 kJ/mol
Entropy at 298.15 K (vibrations below 60 cm^-1 counted as 60): 496.1 J/(mol K)
Rotational constants (GHz): 1.083, 0.287, 0.273